A relaxed molecule: computed positions (Å); atoms in the order of the SMILES, hydrogens last

O[C@H](CC1CC1)[C@@H](O)c1cccs1:

atom	x (Å)	y (Å)	z (Å)
O1	1.208	0.911	2.285
C2	1.166	1.045	0.875
C3	-0.164	1.675	0.513
C4	-0.274	2.043	-0.943
C5	-0.890	1.084	-1.925
C6	-1.627	2.331	-1.523
C7	1.424	-0.307	0.221
O8	2.721	-0.688	0.702
C9	0.405	-1.364	0.503
C10	-0.113	-2.235	-0.421
C11	-1.011	-3.181	0.140
C12	-1.150	-3.011	1.488
S13	-0.211	-1.707	2.076
H14	2.037	0.465	2.488
H15	1.977	1.705	0.542
H16	-0.272	2.567	1.133
H17	-0.974	0.995	0.789
H18	0.536	2.652	-1.325
H19	-1.254	0.145	-1.535
H20	-0.482	1.038	-2.923
H21	-2.478	2.217	-0.867
H22	-1.714	3.126	-2.247
H23	1.458	-0.170	-0.864
H24	2.827	-1.629	0.548
H25	0.146	-2.188	-1.470
H26	-1.525	-3.942	-0.426
H27	-1.767	-3.578	2.166